Electron affinities of radicals (calculated, isolated molecules, 298.15 K, machine-learned potential, ±0.02 eV)

radical	anion	electron affinity (eV)
O=C(O)[CH]c1nccc(Br)n1	O=C(O)[CH-]c1nccc(Br)n1	3.095
[O]C(=O)Cc1nccc(Br)n1	O=C([O-])Cc1nccc(Br)n1	3.753